Calculated tautomers (gas phase, 298.15 K, machine-learned potential, ±3 kJ/mol):

| tautomer A | tautomer B | ΔH (A to B) (kJ/mol) | ΔG (A to B) (kJ/mol) |
| --- | --- | --- | --- |
| COC(=O)Sc1nc2c([nH]1)NCN2C(=O)CCl | COC(=O)Sc1nc2c([nH]1)N(C(=O)CCl)CN2 | 6 | 5 |
| COC(=O)Sc1nc2c([nH]1)N(C(O)=CCl)CN2 | COC(=O)Sc1nc2c([nH]1)N(C(=O)CCl)CN2 | -83 | -84 |
| COC(=O)Sc1nc2c([nH]1)NCN2C(O)=CCl | COC(=O)Sc1nc2c([nH]1)N(C(=O)CCl)CN2 | -77 | -79 |